Calculated enthalpies of isomers (isolated molecules, 298.15 K):

C8H14O2 (±0.8 kJ/mol)

isomer,ΔH relative to the lowest isomer listed (kJ/mol)
COC[C@@H]1O[C@H]1C1CCC1,0
COC[C@@H]1O[C@@H]1C1CCC1,8

C8H7ClO (±1.9 kJ/mol)

isomer,ΔH relative to the lowest isomer listed (kJ/mol)
O=C(Cl)Cc1ccccc1,0
O=C(CCl)c1ccccc1,31
O=CCc1ccc(Cl)cc1,45
O/C=C\c1ccc(Cl)cc1,67
Cl/C=C\Oc1ccccc1,123
ClCC=C=Cc1ccco1,237
C=C/C=C(\C#CC)C(=O)Cl,243
C#CCC(=O)/C(Cl)=C/C=C,301

C8H8ClNO (±2 kJ/mol)

isomer,ΔH relative to the lowest isomer listed (kJ/mol)
CC(=O)c1ccc(N)cc1Cl,0
CNc1c(Cl)cccc1C=O,45
CO/C=C/c1cccnc1Cl,113

C8H9NO2 (±2 kJ/mol)

isomer,ΔH relative to the lowest isomer listed (kJ/mol)
CC(=O)/C=C\[C@@H](C=O)CC#N,0
N[C@@H](C=O)/C=C/c1ccco1,37
OC/C=C/C=N/c1ccco1,65
CC#C/C=C\C=N\CC(=O)O,85
C#C[C@@H](C=O)/C=C\NC(C)=O,94
C#C/C=C\[C@@H](C=O)NC(C)=O,95
CC#C/N=C/C=C/CC(=O)O,100
C#CC/C=C/C=N/CC(=O)O,114
N#CC/C=C/[C@@H](C=O)[C@@H]1CO1,132
CC#C/C=C\C=N\OC(C)=O,212
OOC/C=C/c1ccncc1,227
C#CC/C=C/C=N/OC(C)=O,240

C12H15NO4S (±1.2 kJ/mol)

isomer,ΔH relative to the lowest isomer listed (kJ/mol)
CS(=O)(=O)[C@@H]1CNCO[C@H]1C(=O)c1ccccc1,0
CS(=O)(=O)[C@@H]1CNCO[C@@H]1C(=O)c1ccccc1,7

C8H12N2O (±2 kJ/mol)

isomer,ΔH relative to the lowest isomer listed (kJ/mol)
CCc1ccc(NC(C)=O)[nH]1,0
CN(C)c1ccc(C=O)n1C,127
OCCc1cc(C2CC2)[nH]n1,178
C=CC/N=C(\CCC#N)OC,190
C#CCC/C(=N\C)NC(C)=O,202
C=CCc1cc(COC)[nH]n1,206
CCn1c(OC)nc2c1CC2,268
C#C[C@@H]1CCN(NC(C)=O)C1,280

C8H12O2 (±0.8 kJ/mol)

isomer,ΔH relative to the lowest isomer listed (kJ/mol)
CCC(=O)/C=C/CC(C)=O,0
CCC(=O)/C=C\CC(C)=O,1

C7H6N6 (±2 kJ/mol)

isomer,ΔH relative to the lowest isomer listed (kJ/mol)
C(=N\c1nn[nH]n1)/c1cccnc1,0
c1cncc(/N=N/c2nnc[nH]2)c1,20
c1cc(/N=N/c2cc[nH]n2)ncn1,28
C(=C\n1nccn1)/c1nccnn1,82